Acidities of NCC1CC(C=O)CO1 (computed, gas phase, 298.15 K, from a machine-learned potential, ±2 kJ/mol)

| ion formed | atom | deprotonation enthalpy (kJ/mol) |
| --- | --- | --- |
| NCC1C[C-](C=O)CO1 | C | 1492.2 |